## Computed bonds broken and formed (gas phase, 298.15 K, bond dissociation enthalpies in kcal/mol, ±0.5 kcal/mol)

FC(F)(F)c1cnns1 + C (methane) -> CC(F)(F)F + c1csnn1
Broken: C-C in FC(F)(F)c1cnns1 111.0, C-H in C (methane) 104.7
Formed: C-C in CC(F)(F)F 102.9, C-H in c1csnn1 119.0
ΔH = 215.7 - 221.9 = -6.2 kcal/mol

FC(F)(F)c1cnsn1 + O (water) -> OC(F)(F)F + c1cnsn1
Broken: C-C in FC(F)(F)c1cnsn1 107.3, O-H in O (water) 118.6
Formed: C-O in OC(F)(F)F 114.6, C-H in c1cnsn1 113.4
ΔH = 225.9 - 228.0 = -2.1 kcal/mol